Computed reaction enthalpies from bond strengths (gas phase, 298.15 K, bond dissociation enthalpies in kcal/mol, from a machine-learned potential, ±0.6 kcal/mol)

CC(=O)c1ccc2c(N)c[nH]c2c1 + hydrogen peroxide (OO) -> CC(=O)c1ccc2c(O)c[nH]c2c1 + hydroxylamine (NO); broken C-N in CC(=O)c1ccc2c(N)c[nH]c2c1 106.7, O-O in hydrogen peroxide (OO) 50.1; formed C-O in CC(=O)c1ccc2c(O)c[nH]c2c1 112.8, N-O in hydroxylamine (NO) 63.6; ΔH 156.8 - 176.4 = -19.6 kcal/mol